Proton affinities (computed, gas phase, 298.15 K, ±0.02 eV):

CN(C)c1ccnc(N)c1:

ion formed	atom	proton affinity (eV)
CN(C)c1cc[nH+]c(N)c1	N	10.458
C[NH+](C)c1ccnc(N)c1	N	9.566
CN(C)c1ccnc([NH3+])c1	N	9.440

CN(C)c1ccnc(S(C)(=O)=O)c1:

ion formed	atom	proton affinity (eV)
CN(C)c1cc[nH+]c(S(C)(=O)=O)c1	N	10.046
C[NH+](C)c1ccnc(S(C)(=O)=O)c1	N	9.080

COC(=O)c1cc(C#N)ccn1:

ion formed	atom	proton affinity (eV)
COC(=O)c1cc(C#N)cc[nH+]1	N	9.308
COC(=[OH+])c1cc(C#N)ccn1	O	8.807
COC(=O)c1cc(C#[NH+])ccn1	N	8.047

COC(=O)c1cc(C(=O)O)ccn1:

ion formed	atom	proton affinity (eV)
COC(=O)c1cc(C(=O)O)cc[nH+]1	N	9.612
COC(=[OH+])c1cc(C(=O)O)ccn1	O	9.076
COC(=O)c1cc(C(O)=[OH+])ccn1	O	8.179

COC(=O)c1cc(C(C)=O)ccn1:

ion formed	atom	proton affinity (eV)
COC(=O)c1cc(C(C)=O)cc[nH+]1	N	9.651
COC(=[OH+])c1cc(C(C)=O)ccn1	O	9.108
COC(=O)c1cc(C(C)=[OH+])ccn1	O	8.442

COC(=O)c1cc(C(F)(F)F)ccn1:

ion formed	atom	proton affinity (eV)
COC(=O)c1cc(C(F)(F)F)cc[nH+]1	N	9.435
COC(=[OH+])c1cc(C(F)(F)F)ccn1	O	8.920

COC(=O)c1cc(C(N)=O)ccn1:

ion formed	atom	proton affinity (eV)
COC(=O)c1cc(C(N)=O)cc[nH+]1	N	9.650
COC(=[OH+])c1cc(C(N)=O)ccn1	O	9.110
COC(=O)c1cc(C(N)=[OH+])ccn1	O	8.870

COC(=O)c1cc(C2CC2)ccn1:

ion formed	atom	proton affinity (eV)
COC(=O)c1cc(C2CC2)cc[nH+]1	N	10.061
COC(=[OH+])c1cc(C2CC2)ccn1	O	9.345